Geometry (computed, gas phase, Å, at the energy minimum)

15
C6H7FO
C -1.112 -0.353 2.825
C -0.791 -0.905 1.803
C 0.918 1.340 -1.634
H 1.082 0.672 0.399
H -1.393 0.119 3.733
H 1.253 2.364 -1.478
H -1.104 -2.342 0.287
F 2.029 0.586 -1.990
O -0.802 -0.876 -1.700
C 0.322 0.763 -0.377
C -0.345 -0.574 -0.624
H 0.212 1.297 -2.460
H -0.442 1.439 0.016
H 0.584 -1.985 0.652
C -0.412 -1.545 0.548
SMILES: C#CCC(=O)CCF

23
C11H10O2
C -0.076 0.152 -1.629
H 1.972 -2.113 1.389
H 1.337 -0.497 1.034
H 0.944 0.572 -3.462
H -0.307 -1.255 4.858
H -1.727 -1.700 -0.624
C -0.609 0.696 -0.465
H -1.925 -1.798 1.136
C -0.532 2.069 -0.229
C 0.549 -1.379 2.764
O 0.294 -3.137 -0.138
H 0.130 3.957 -0.974
C 1.080 -1.490 1.409
C 0.064 -2.118 0.465
C -1.286 -1.427 0.335
H 1.083 3.009 -3.059
C 0.531 0.998 -2.558
H -0.120 -0.908 -1.832
O -1.222 -0.031 0.518
C 0.074 2.894 -1.162
H -0.952 2.462 0.685
C 0.610 2.363 -2.335
C 0.089 -1.318 3.875
SMILES: C#CCC(=O)COc1ccccc1

17
C6H9OP
C -0.152 0.576 1.529
H 0.796 3.189 0.132
H -0.072 -0.449 1.885
C 0.333 2.462 -0.533
C 0.298 -2.351 -0.066
H 0.694 2.637 -1.544
H -0.998 -2.081 -1.711
O -0.549 0.288 -2.265
H -1.200 0.838 1.389
P 0.839 0.783 -0.009
H -1.591 -1.452 -0.178
H 0.272 1.230 2.290
H -0.748 2.589 -0.520
C -0.233 -0.168 -1.187
C 1.134 -2.979 0.531
H 1.873 -3.536 1.052
C -0.697 -1.574 -0.796
SMILES: C#CCC(=O)P(C)C

24
C9H14O
C -0.199 -0.841 1.883
C -1.097 -0.565 0.676
H -1.152 1.597 1.011
C 2.834 1.418 -1.830
H -1.607 -2.645 0.344
C -1.840 0.761 0.882
C 3.858 2.045 -1.724
H -2.456 0.695 1.779
C 1.586 0.662 -1.916
H 1.750 -0.266 -2.461
H -2.492 0.975 0.036
H 0.494 -0.023 2.074
H -2.760 -1.509 -0.342
C -0.272 -0.425 -0.603
H 0.880 1.269 0.039
O -0.650 -0.895 -1.655
H 1.748 -0.240 0.038
H 4.761 2.597 -1.643
H -2.717 -1.772 1.409
C -2.108 -1.692 0.508
H -0.818 -0.966 2.771
H 0.853 1.228 -2.490
H 0.377 -1.757 1.746
C 1.028 0.351 -0.532
SMILES: C#CCCC(=O)C(C)(C)C

15
C6H5F3O
H 1.222 -0.762 -4.326
C -0.202 0.346 1.340
O 0.587 1.081 1.869
C 1.150 -0.012 -2.189
C -1.416 -0.172 2.143
F -1.428 -1.509 2.146
C -0.122 -0.133 -0.082
H 1.032 1.542 -0.785
F -2.551 0.242 1.568
C 1.084 0.454 -0.807
H -0.085 -1.224 -0.076
C 1.182 -0.415 -3.324
H 1.998 0.179 -0.281
H -1.052 0.132 -0.588
F -1.400 0.250 3.391
SMILES: C#CCCC(=O)C(F)(F)F

17
C7H8O2
O 1.185 -1.889 -0.271
C 0.911 -0.726 -0.470
C -2.244 0.649 3.059
O 1.393 1.396 -1.690
H 0.115 -1.297 2.083
H -0.441 0.655 -2.459
C -0.001 0.070 0.426
H 2.444 -0.437 -1.996
H 0.957 0.713 -3.652
H -2.876 1.229 3.684
C -1.530 -0.024 2.359
C -0.655 -0.805 1.489
C 1.503 -0.026 -1.654
H 0.591 0.866 0.881
H -1.226 -1.601 1.011
H -0.753 0.583 -0.177
C 0.629 0.645 -2.624
SMILES: C#CCCC(=O)[C@H]1CO1